# Bonds broken and formed (computed, gas phase, 298.15 K, bond dissociation enthalpies in kcal/mol, ±0.5 kcal/mol)

C#CC1CCC(C#N)N1 + N → C#CN + N#CC1CCCN1; broken C-C in C#CC1CCC(C#N)N1 115.8, N-H in N 107.2; formed C-N in C#CN 120.8, C-H in N#CC1CCCN1 92.0; ΔH 223.0 - 212.8 = 10.2 kcal/mol